## Conformers, calculated (gas phase, atoms numbered as in the SMILES, hydrogens last, ±0.4 kJ/mol)

### C[C@@]1(NC[C@H]2C[C@@H](CO)C[C@@H]2C#N)CCC[C@H]2CC[C@@H](C#N)[C@H]2C1

conformer: shape, ΔE (kJ/mol)
1: C1-C2-N3-C4 60°; C2-N3-C4-C5 178°; N3-C4-C5-C6 179°; C6-C7-C8-O9 177°; C7-C8-O9-H37 66°, 0.00
2: C1-C2-N3-C4 56°; C2-N3-C4-C5 167°; N3-C4-C5-C6 -64°; C6-C7-C8-O9 -174°; C7-C8-O9-H37 -66°, 4.08
3: C1-C2-N3-C4 60°; C2-N3-C4-C5 176°; N3-C4-C5-C6 -58°; C6-C7-C8-O9 61°; C7-C8-O9-H37 -178°, 11.75
4: C1-C2-N3-C4 62°; C2-N3-C4-C5 -178°; N3-C4-C5-C6 -55°; C6-C7-C8-O9 67°; C7-C8-O9-H37 -58°, 12.08

### O/C(=C/[SiH3])Cc1ccco1

1: H11-O1-C2-C3 170°; O1-C2-C5-C6 55°; C2-C5-C6-C7 107°, 0.00
2: H11-O1-C2-C3 167°; O1-C2-C5-C6 48°; C2-C5-C6-C7 -106°, 2.91
3: H11-O1-C2-C3 2°; O1-C2-C5-C6 101°; C2-C5-C6-C7 111°, 3.24
4: H11-O1-C2-C3 1°; O1-C2-C5-C6 79°; C2-C5-C6-C7 14°, 3.37
5: H11-O1-C2-C3 -3°; O1-C2-C5-C6 -83°; C2-C5-C6-C7 -103°, 4.15

### O/C(=C\[SiH3])Cc1ccco1

1: H11-O1-C2-C3 -1°; O1-C2-C5-C6 175°; C2-C5-C6-C7 102°, 0.00
2: H11-O1-C2-C3 168°; O1-C2-C5-C6 55°; C2-C5-C6-C7 107°, 2.35
3: H11-O1-C2-C3 2°; O1-C2-C5-C6 67°; C2-C5-C6-C7 -111°, 3.58
4: H11-O1-C2-C3 -165°; O1-C2-C5-C6 -49°; C2-C5-C6-C7 103°, 3.83
5: H11-O1-C2-C3 1°; O1-C2-C5-C6 70°; C2-C5-C6-C7 1°, 5.53

### OC1CCCNCCC1

1: H10-O1-C2-C3 -63°; hydrogen bond O1-H···N6 1.87 Å, 0.00
2: H10-O1-C2-C3 43°, 23.85
3: H10-O1-C2-C3 -46°, 25.68
4: H10-O1-C2-C3 -57°, 27.70
5: H10-O1-C2-C3 -61°, 29.48

### ClBCBr

1: Cl1-B2-C3-Br4 97°, 0.00
2: Cl1-B2-C3-Br4 180°, 7.21
3: Cl1-B2-C3-Br4 0°, 7.34

### COCc1ccc(Cl)c(/C(N)=C\c2nsc(COC(=O)O)n2)c1

1: C1-O2-C3-C4 -69°; O2-C3-C4-C5 147°; C7-C9-C10-N11 79°; C9-C10-N11-H31 167°; C10-C12-C13-N14 -174°, 0.00
2: C1-O2-C3-C4 67°; O2-C3-C4-C5 58°; C7-C9-C10-N11 80°; C9-C10-N11-H31 -163°; C10-C12-C13-N14 10°, 2.02
3: C1-O2-C3-C4 72°; O2-C3-C4-C5 36°; C7-C9-C10-N11 -67°; C9-C10-N11-H31 -167°; C10-C12-C13-N14 172°, 4.34
4: C1-O2-C3-C4 -67°; O2-C3-C4-C5 135°; C7-C9-C10-N11 111°; C9-C10-N11-H31 -32°; C10-C12-C13-N14 168°, 4.92